Enthalpies of isomers (calculated, gas phase, 298.15 K):

C9H11F2NO2 (±3 kJ/mol):

isomer: ΔH relative to the lowest isomer listed (kJ/mol)
Nc1ccc(C(O)(O)CC(F)F)cc1: 0.0
CO[C@@](O)(CC(F)F)c1ccncc1: 77.9

C6H12Si (±0.7 kJ/mol):

C=C(C)/C=C(\C)[SiH3]: 0.0
C=C(C)/C=C(/C)[SiH3]: 2.0

C14H18NO2PS (±1.2 kJ/mol):

CP(C)/C(=C/COC(=O)[C@@H]1CCS1)c1ccncc1: 0.0
CP(C)/C(=C\COC(=O)[C@@H]1CCS1)c1ccncc1: 8.4

C11H14O2 (±1 kJ/mol):

CC[C@@H]1CC[C@@H](c2ccco2)C1=O: 0.0
CC[C@@H]1CC[C@H](c2ccco2)C1=O: 0.8

C17H25ClN2OS (±1.3 kJ/mol):

O[C@@H](c1ccncc1)[C@H]1CCN(C[C@@H]2CCCCCS2)[C@@H]1Cl: 0.0
O[C@@H](c1ccncc1)[C@@H]1CCN(C[C@H]2CCCCCS2)[C@H]1Cl: 2.8
O[C@@H](c1ccncc1)[C@@H]1CCN(C[C@@H]2CCCCCS2)[C@H]1Cl: 4.9
O[C@@H](c1ccncc1)[C@H]1CCN(C[C@@H]2CCCCCS2)[C@H]1Cl: 6.2

C14H20F5N2O2P (±1.4 kJ/mol):

C/C(=C/C(F)F)c1c(C(F)(F)F)c(N(C)CP(C)C)n(CO)c1O: 0.0
C/C(=C\C(F)F)c1c(C(F)(F)F)c(N(C)CP(C)C)n(CO)c1O: 13.9